# Conformers of O=S(=O)(CC1CC1)NCCc1ccccc1 (computed, isolated molecules, atoms numbered as in the SMILES, hydrogens last, ±0.1 kcal/mol)

conformer: shape | energy above the lowest (kcal/mol)
1: O1-S2-C4-C5 62°; S2-C4-C5-C6 -146°; O1-S2-N8-C9 -8°; S2-N8-C9-C10 81°; N8-C9-C10-C11 58° | 0.00
2: O1-S2-C4-C5 42°; S2-C4-C5-C6 83°; O1-S2-N8-C9 135°; S2-N8-C9-C10 115°; N8-C9-C10-C11 -60° | 0.04
3: O1-S2-C4-C5 73°; S2-C4-C5-C6 -150°; O1-S2-N8-C9 -138°; S2-N8-C9-C10 80°; N8-C9-C10-C11 58° | 0.50
4: O1-S2-C4-C5 51°; S2-C4-C5-C6 157°; O1-S2-N8-C9 -11°; S2-N8-C9-C10 -175°; N8-C9-C10-C11 -61° | 0.83